Bond strengths of CN(C=CCl)CCc1ccccc1, calculated (isolated molecules, 298.15 K, ±0.6 kcal/mol):

bond,radicals formed,bond dissociation enthalpy (kcal/mol)
C-H,CN(C=CCl)CCc1cc[c]cc1 + [H],112.8
C-H,CN(C=CCl)CCc1c[c]ccc1 + [H],112.6
C-H,CN(C=CCl)CCc1[c]cccc1 + [H],112.3
C-H,CN(C=[C]Cl)CCc1ccccc1 + [H],110.5
C-C,[CH2]CN(C)C=CCl + [c]1ccccc1,103.6
C-H,CN([C]=CCl)CCc1ccccc1 + [H],102.3
C-Cl,[CH]=CN(C)CCc1ccccc1 + [Cl],96.2
C-N,C[N]CCc1ccccc1 + [CH]=CCl,95.6
C-H,CN([CH]Cc1ccccc1)C=CCl + [H],91.4
C-H,[CH2]N(C=CCl)CCc1ccccc1 + [H],90.7
C-H,CN(C=CCl)C[CH]c1ccccc1 + [H],89.1
C-C,[CH2]N(C)C=CCl + [CH2]c1ccccc1,69.2
C-N,C[N]C=CCl + [CH2]Cc1ccccc1,68.0
C-N,[CH3] + ClC=C[N]CCc1ccccc1,65.6